# Computed geometry of CC(=O)N[C@@H](Cl)CCBr, C5H9BrClNO (isolated molecules, Å, at the energy minimum)

Rotational constants (GHz): 1.611, 0.424, 0.392

18
CC(=O)N[C@@H](Cl)CCBr
N 0.4422 -0.2883 1.1702
H 1.8052 -3.2248 0.3263
H 0.4979 2.0514 0.0425
Cl -1.9830 -0.6822 0.0512
H -1.0360 1.9243 0.9114
C 1.0814 -1.5070 1.3114
C -0.4984 1.6086 0.0130
H 0.2718 -2.6150 -0.3345
H -1.3313 3.2034 -1.1722
H 0.2316 0.1498 2.0548
H 0.1305 -0.2572 -0.8636
C 1.2459 -2.3340 0.0653
C -0.3239 0.1036 0.0521
O 1.4994 -1.8484 2.3962
H -2.2381 1.6768 -1.2804
C -1.2538 2.1222 -1.1913
H 1.7815 -1.7785 -0.7038
Br -0.3228 1.6952 -2.8486